Calculated positions (Å), displacements from the relaxed shape (Å), forces (eV/Å, ±0.009) and work on the way back, half of force times distance (eV), a distorted molecule. Atoms in the order of the SMILES, hydrogens last

O=C(O)C[C@@H](O)[C@H](O)C(F)(F)F:

atom x y z dx dy dz Fx Fy Fz work
O1 1.055 -0.162 -2.678 0.022 0.010 0.012 0.075 -0.191 -0.465 0.003
C2 0.370 0.762 -2.329 -0.009 -0.006 -0.025 -0.408 0.538 1.322 0.016
O3 0.043 1.797 -3.126 0.001 0.010 -0.021 -0.488 -0.247 1.394 0.016
C4 -0.153 0.944 -0.887 -0.018 -0.008 0.019 -0.112 0.457 -2.046 0.020
C5 -0.034 -0.319 -0.096 -0.013 0.005 -0.014 0.519 -0.011 0.427 0.006
O6 1.302 -0.767 -0.016 -0.014 0.004 -0.011 0.214 -0.122 -0.330 0.000
C7 -0.432 -0.027 1.319 0.024 0.016 -0.034 -0.609 -0.558 1.826 0.043
O8 0.532 0.737 2.007 0.042 -0.006 -0.014 -3.458 1.298 0.397 0.079
C9 -0.735 -1.311 2.160 0.001 0.003 0.012 0.014 -0.034 -0.248 0.002
F10 0.368 -2.038 2.372 0.011 -0.001 -0.002 -0.302 0.467 0.479 0.002
F11 -1.312 -0.975 3.346 -0.041 0.038 0.013 0.739 -0.412 -1.019 0.030
F12 -1.586 -2.143 1.521 0.031 -0.052 0.021 -0.019 0.575 0.181 0.013
H13 0.440 1.604 -3.955 0.008 0.000 0.015 0.599 -0.141 -1.426 0.008
H14 -1.182 1.324 -0.961 -0.015 0.027 -0.001 0.263 -0.176 0.169 0.004
H15 0.464 1.729 -0.473 0.016 -0.018 -0.037 0.120 0.242 0.349 0.008
H16 -0.673 -1.088 -0.490 -0.010 0.009 0.024 -0.379 -0.404 -0.328 0.004
H17 1.601 -0.903 -0.926 -0.012 0.002 -0.013 -0.044 0.020 0.179 0.001
H18 -1.380 0.513 1.357 0.018 0.007 0.011 0.131 0.147 -0.126 -0.001
H19 1.339 0.367 1.824 -0.012 0.001 0.016 3.141 -1.448 -0.736 0.025

Sum of the work: 0.280 eV. Energy above the relaxed shape: 0.278 eV